**Conformers, computed (gas phase, atoms numbered as in the SMILES, hydrogens last, ±0.4 kJ/mol)**

CC(=O)[C@H]1CCC(=O)[C@@H](N)C1:

conformer: shape | energy above the lowest (kJ/mol)
1: C1-C2-C4-C5 165°; C7-C9-N10-H21 60° | 0.0
2: C1-C2-C4-C5 87°; C7-C9-N10-H21 67° | 0.3
3: C1-C2-C4-C5 -83°; C7-C9-N10-H21 -57° | 3.1
4: C1-C2-C4-C5 73°; C7-C9-N10-H21 -148° | 4.2
5: C1-C2-C4-C5 169°; C7-C9-N10-H21 -148° | 11.1

CC(=O)[C@H]1CCC(=O)[C@@H](S(C)(=O)=O)C1:

1: C1-C2-C4-C5 -179°; C7-C9-S10-C11 -56° | 0.0
2: C1-C2-C4-C5 151°; C7-C9-S10-C11 56° | 0.8
3: C1-C2-C4-C5 87°; C7-C9-S10-C11 -57° | 3.1
4: C1-C2-C4-C5 -59°; C7-C9-S10-C11 -58° | 5.0
5: C1-C2-C4-C5 -89°; C7-C9-S10-C11 56° | 6.6

CC(=O)[C@H]1CCC(=O)[C@H](S)C1:

1: C1-C2-C4-C5 154°; C7-C9-S10-H21 62° | 0.0
2: C1-C2-C4-C5 155°; C7-C9-S10-H21 -68° | 5.3
3: C1-C2-C4-C5 75°; C7-C9-S10-H21 172° | 7.5
4: C1-C2-C4-C5 -82°; C7-C9-S10-H21 -73° | 10.0
5: C1-C2-C4-C5 155°; C7-C9-S10-H21 55° | 11.2

CC(=O)[C@H]1CCC(=O)[C@H]([N+](=O)[O-])C1:

1: C1-C2-C4-C5 81°; C7-C9-N10-O11 -88° | 0.0
2: C1-C2-C4-C5 147°; C7-C9-N10-O11 -156° | 0.8
3: C1-C2-C4-C5 -178°; C7-C9-N10-O11 88° | 1.6
4: C1-C2-C4-C5 -90°; C7-C9-N10-O11 -160° | 8.2
5: C1-C2-C4-C5 -44°; C7-C9-N10-O11 -166° | 9.6

CC(=O)[C@H]1CCC(=O)[C@@H](c2ccccc2)C1:

1: C1-C2-C4-C5 166°; C7-C9-C10-C11 57° | 0.0
2: C1-C2-C4-C5 86°; C7-C9-C10-C11 -121° | 0.3
3: C1-C2-C4-C5 -45°; C7-C9-C10-C11 57° | 3.0
4: C1-C2-C4-C5 167°; C7-C9-C10-C11 52° | 10.8
5: C1-C2-C4-C5 89°; C7-C9-C10-C11 -127° | 11.1

CC(=O)C1CCC(=O)CC1:

conformer: shape; energy above the lowest (kJ/mol)
1: C1-C2-C4-C5 -178°; 0.0
2: C1-C2-C4-C5 -154°; 0.7
3: C1-C2-C4-C5 76°; 2.2
4: C1-C2-C4-C5 -44°; 3.8
5: C1-C2-C4-C5 164°; 11.4